Calculated reaction enthalpies from bond strengths (isolated molecules, 298.15 K, bond dissociation enthalpies in kcal/mol, ±0.6 kcal/mol):

C#CCC(=O)C=CCNC(C)=O + Br -> C#CCBr + CC(=O)NCC=CC=O
Broken: C-C in C#CCC(=O)C=CCNC(C)=O 71.4, Br-H in Br 87.2
Formed: C-Br in C#CCBr 56.5, C-H in CC(=O)NCC=CC=O 90.5
ΔH = 158.6 - 147.0 = 11.6 kcal/mol

O=C(O)C1CCCCC1S + CCl -> CC(=O)O + SC1CCCCC1Cl
Broken: C-C in O=C(O)C1CCCCC1S 91.8, C-Cl in CCl 83.6
Formed: C-C in CC(=O)O 93.8, C-Cl in SC1CCCCC1Cl 85.3
ΔH = 175.4 - 179.1 = -3.7 kcal/mol